Computed conformers (gas phase, atoms numbered as in the SMILES, hydrogens last, ±0.1 kcal/mol)

**C[C@@H](C[S@](C)=O)OC(=O)CCCO**

conformer: shape | energy above the lowest (kcal/mol)
1: C1-C2-C3-S4 -176°; C2-C3-S4-C5 47°; C1-C2-O7-C8 88°; C2-O7-C8-O9 -3°; O7-C8-C10-C11 -124°; hydrogen bond O13-H···O6 1.79 Å | 0.00
2: C1-C2-C3-S4 59°; C2-C3-S4-C5 -113°; C1-C2-O7-C8 153°; C2-O7-C8-O9 -8°; O7-C8-C10-C11 -123°; hydrogen bond O13-H···O6 1.88 Å | 1.29
3: C1-C2-C3-S4 -164°; C2-C3-S4-C5 66°; C1-C2-O7-C8 91°; C2-O7-C8-O9 -6°; O7-C8-C10-C11 -62°; hydrogen bond O13-H···O6 2.04 Å | 2.69
4: C1-C2-C3-S4 -147°; C2-C3-S4-C5 70°; C1-C2-O7-C8 -66°; C2-O7-C8-O9 5°; O7-C8-C10-C11 49°; hydrogen bond O13-H···O6 1.88 Å | 3.03
5: C1-C2-C3-S4 -77°; C2-C3-S4-C5 -178°; C1-C2-O7-C8 160°; C2-O7-C8-O9 3°; O7-C8-C10-C11 167°; hydrogen bond O13-H···O9 2.22 Å | 3.44

**C[C@@H](C[S@](C)=O)OC(=O)C[N+](=O)[O-]**

1: C1-C2-C3-S4 74°; C2-C3-S4-C5 -172°; C1-C2-O7-C8 168°; C2-O7-C8-O9 -11°; O7-C8-C10-N11 162° | 0.00
2: C1-C2-C3-S4 179°; C2-C3-S4-C5 60°; C1-C2-O7-C8 136°; C2-O7-C8-O9 -10°; O7-C8-C10-N11 39° | 0.06
3: C1-C2-C3-S4 180°; C2-C3-S4-C5 59°; C1-C2-O7-C8 135°; C2-O7-C8-O9 -13°; O7-C8-C10-N11 158° | 0.15
4: C1-C2-C3-S4 -179°; C2-C3-S4-C5 167°; C1-C2-O7-C8 81°; C2-O7-C8-O9 -4°; O7-C8-C10-N11 168° | 1.21
5: C1-C2-C3-S4 -77°; C2-C3-S4-C5 -178°; C1-C2-O7-C8 160°; C2-O7-C8-O9 2°; O7-C8-C10-N11 -176° | 1.30

**C[C@@H](C[S@@](C)=O)OC(=O)Cc1ccc(Cl)cc1**

1: C1-C2-C3-S4 -148°; C2-C3-S4-C5 -59°; C1-C2-O7-C8 83°; C2-O7-C8-O9 -1°; O7-C8-C10-C11 -76° | 0.00
2: C1-C2-C3-S4 -179°; C2-C3-S4-C5 177°; C1-C2-O7-C8 142°; C2-O7-C8-O9 -10°; O7-C8-C10-C11 2° | 0.36
3: C1-C2-C3-S4 -85°; C2-C3-S4-C5 -72°; C1-C2-O7-C8 160°; C2-O7-C8-O9 4°; O7-C8-C10-C11 89° | 0.63
4: C1-C2-C3-S4 77°; C2-C3-S4-C5 -177°; C1-C2-O7-C8 162°; C2-O7-C8-O9 2°; O7-C8-C10-C11 75° | 0.93
5: C1-C2-C3-S4 -86°; C2-C3-S4-C5 -74°; C1-C2-O7-C8 161°; C2-O7-C8-O9 1°; O7-C8-C10-C11 174° | 1.23

**C[C@@H](C[S@@](C)=O)OC(=O)Cc1ccc(F)cc1**

1: C1-C2-C3-S4 -146°; C2-C3-S4-C5 -56°; C1-C2-O7-C8 86°; C2-O7-C8-O9 -1°; O7-C8-C10-C11 -69° | 0.00
2: C1-C2-C3-S4 166°; C2-C3-S4-C5 53°; C1-C2-O7-C8 86°; C2-O7-C8-O9 -7°; O7-C8-C10-C11 -81° | 0.14
3: C1-C2-C3-S4 -180°; C2-C3-S4-C5 177°; C1-C2-O7-C8 146°; C2-O7-C8-O9 -9°; O7-C8-C10-C11 -175° | 0.19
4: C1-C2-C3-S4 -85°; C2-C3-S4-C5 -73°; C1-C2-O7-C8 159°; C2-O7-C8-O9 3°; O7-C8-C10-C11 80° | 0.59
5: C1-C2-C3-S4 -60°; C2-C3-S4-C5 -166°; C1-C2-O7-C8 161°; C2-O7-C8-O9 -3°; O7-C8-C10-C11 -81° | 1.14